Vibrations (calculated, isolated molecules, harmonic)

CCC(=O)N(C)CCc1ccccc1, C12H17NO

Vibrational wavenumbers, cm⁻¹: 40, 50, 62, 79, 93, 106, 147, 179, 232, 233, 270, 327, 362, 403, 413, 432, 493, 506, 570, 579, 609, 629, 713, 748, 769, 779, 826, 860, 907, 928, 959, 976, 988, 1007, 1019, 1024, 1050, 1053, 1095, 1103, 1105, 1135, 1151, 1173, 1196, 1200, 1234, 1259, 1302, 1315, 1334, 1352, 1363, 1373, 1396, 1420, 1439, 1468, 1473, 1487, 1490, 1497, 1498, 1505, 1509, 1532, 1535, 1631, 1654, 1717, 3021, 3038, 3038, 3048, 3053, 3086, 3092, 3097, 3129, 3132, 3141, 3162, 3166, 3176, 3186, 3196, 3207
Zero-point energy: 169.2 kcal/mol
Entropy at 298.15 K (vibrations below 60 cm^-1 counted as 60): 498.5 J/(mol K)
Rotational constants (GHz): 0.933, 0.583, 0.463

CCC(=O)N(C)CN(C)C, C7H16N2O

Vibrational wavenumbers, cm⁻¹: 52, 62, 69, 92, 111, 156, 225, 230, 249, 263, 310, 334, 358, 363, 434, 452, 567, 585, 632, 784, 826, 871, 965, 1021, 1049, 1060, 1072, 1096, 1104, 1124, 1148, 1152, 1192, 1235, 1291, 1299, 1310, 1324, 1372, 1418, 1422, 1443, 1451, 1469, 1472, 1482, 1492, 1495, 1499, 1501, 1506, 1508, 1509, 1519, 1534, 1726, 2948, 2968, 3018, 3036, 3039, 3056, 3070, 3076, 3076, 3086, 3108, 3124, 3130, 3133, 3144, 3156
Zero-point energy: 146.5 kcal/mol
Entropy at 298.15 K (vibrations below 60 cm^-1 counted as 60): 460.2 J/(mol K)
Rotational constants (GHz): 2.627, 0.727, 0.655

CCC(=O)N(C)CNC(C)=O, C7H14N2O2

Vibrational wavenumbers, cm⁻¹: 30, 47, 61, 72, 84, 100, 132, 170, 194, 225, 263, 334, 364, 424, 464, 508, 566, 596, 609, 636, 679, 772, 825, 860, 977, 1004, 1027, 1059, 1071, 1099, 1107, 1120, 1151, 1172, 1258, 1280, 1298, 1336, 1382, 1406, 1420, 1423, 1449, 1463, 1472, 1480, 1490, 1496, 1500, 1505, 1509, 1528, 1547, 1710, 1744, 3038, 3043, 3057, 3059, 3076, 3107, 3123, 3134, 3138, 3144, 3154, 3157, 3170, 3645
Zero-point energy: 135.1 kcal/mol
Entropy at 298.15 K (vibrations below 60 cm^-1 counted as 60): 484.6 J/(mol K)
Rotational constants (GHz): 1.936, 0.610, 0.553

CCC(=O)N(C)CS, C5H11NOS

Vibrational wavenumbers, cm⁻¹: 58, 81, 108, 128, 158, 226, 231, 312, 344, 371, 407, 530, 583, 598, 694, 773, 791, 828, 955, 1016, 1051, 1094, 1106, 1148, 1156, 1223, 1299, 1310, 1330, 1369, 1422, 1445, 1454, 1472, 1480, 1500, 1506, 1509, 1534, 1721, 2702, 3026, 3038, 3057, 3079, 3095, 3102, 3135, 3144, 3167, 3174
Zero-point energy: 100.1 kcal/mol
Entropy at 298.15 K (vibrations below 60 cm^-1 counted as 60): 412.4 J/(mol K)
Rotational constants (GHz): 2.963, 1.008, 0.850

CCC(=O)N(C)Cc1ccc(C#N)cc1, C12H14N2O

Vibrational wavenumbers, cm⁻¹: 17, 32, 51, 61, 95, 109, 136, 150, 213, 222, 233, 278, 295, 354, 408, 418, 430, 460, 540, 548, 573, 595, 601, 656, 704, 757, 775, 828, 832, 860, 874, 939, 978, 1000, 1006, 1029, 1043, 1094, 1105, 1126, 1150, 1155, 1199, 1214, 1222, 1236, 1300, 1304, 1322, 1344, 1372, 1387, 1423, 1443, 1455, 1470, 1478, 1489, 1499, 1503, 1509, 1540, 1546, 1613, 1660, 1714, 2280, 3023, 3037, 3055, 3058, 3078, 3084, 3135, 3136, 3146, 3178, 3179, 3194, 3209, 3210
Zero-point energy: 150.1 kcal/mol
Entropy at 298.15 K (vibrations below 60 cm^-1 counted as 60): 517.0 J/(mol K)
Rotational constants (GHz): 1.321, 0.280, 0.257

CCC(=O)N(C)Cc1ccc(Cl)cc1, C11H14ClNO

Vibrational wavenumbers, cm⁻¹: 21, 40, 54, 76, 108, 118, 149, 181, 224, 246, 260, 319, 329, 355, 416, 421, 438, 487, 567, 585, 600, 642, 670, 740, 772, 818, 827, 847, 864, 935, 967, 997, 998, 1029, 1037, 1095, 1105, 1117, 1120, 1148, 1149, 1197, 1218, 1234, 1299, 1301, 1316, 1336, 1367, 1387, 1422, 1438, 1451, 1470, 1477, 1485, 1499, 1506, 1508, 1529, 1534, 1621, 1646, 1716, 3023, 3037, 3056, 3057, 3076, 3096, 3134, 3139, 3144, 3160, 3172, 3190, 3211, 3212
Zero-point energy: 145.1 kcal/mol
Entropy at 298.15 K (vibrations below 60 cm^-1 counted as 60): 504.1 J/(mol K)
Rotational constants (GHz): 1.306, 0.268, 0.248